# Reaction enthalpies from bond strengths (computed, isolated molecules, 298.15 K, bond dissociation enthalpies in kJ/mol, ±2 kJ/mol)

CC(C)(C)CC=NCS + chloromethane, CCl -> methanethiol, CS + CC(C)(C)CC=NCCl: ΔH 0.6 kJ/mol
  broken: S-C in CC(C)(C)CC=NCS 263.0, C-Cl in chloromethane, CCl 349.7
  formed: S-C in methanethiol, CS 311.1, C-Cl in CC(C)(C)CC=NCCl 301.0